Calculated reaction enthalpies from bond strengths (isolated molecules, 298.15 K, bond dissociation enthalpies in kcal/mol, ±0.5 kcal/mol)

C=C(C(=O)OC)C1CO1 + [H][H] -> C=CC1CO1 + COC=O; broken C-C in C=C(C(=O)OC)C1CO1 103.6, H-H in [H][H] 104.1; formed C-H in C=CC1CO1 109.5, C-H in COC=O 99.4; ΔH 207.7 - 208.9 = -1.2 kcal/mol